Conformers (computed, gas phase, atoms numbered as in the SMILES, hydrogens last, from a machine-learned potential, ±0.4 kJ/mol)

C=C[C@@H](O/C=C/S)OC(F)(F)F:

conformer: shape | energy above the lowest (kJ/mol)
1: C1-C2-C3-O4 -134°; C2-C3-O4-C5 60°; C3-O4-C5-C6 175°; C5-C6-S7-H19 120°; C2-C3-O8-C9 150° | 0.00
2: C1-C2-C3-O4 126°; C2-C3-O4-C5 -171°; C3-O4-C5-C6 174°; C5-C6-S7-H19 122°; C2-C3-O8-C9 106° | 2.15
3: C1-C2-C3-O4 -133°; C2-C3-O4-C5 59°; C3-O4-C5-C6 172°; C5-C6-S7-H19 4°; C2-C3-O8-C9 151° | 6.05
4: C1-C2-C3-O4 128°; C2-C3-O4-C5 -171°; C3-O4-C5-C6 149°; C5-C6-S7-H19 0°; C2-C3-O8-C9 107° | 6.74
5: C1-C2-C3-O4 5°; C2-C3-O4-C5 -169°; C3-O4-C5-C6 147°; C5-C6-S7-H19 0°; C2-C3-O8-C9 107° | 8.03

C=C[C@@H](O/C=C\S)OC(F)(F)F:

1: C1-C2-C3-O4 17°; C2-C3-O4-C5 64°; C3-O4-C5-C6 -160°; C5-C6-S7-H19 -6°; C2-C3-O8-C9 156° | 0.00
2: C1-C2-C3-O4 127°; C2-C3-O4-C5 -171°; C3-O4-C5-C6 167°; C5-C6-S7-H19 -1°; C2-C3-O8-C9 105° | 0.95
3: C1-C2-C3-O4 19°; C2-C3-O4-C5 64°; C3-O4-C5-C6 -153°; C5-C6-S7-H19 169°; C2-C3-O8-C9 160° | 3.79
4: C1-C2-C3-O4 11°; C2-C3-O4-C5 -107°; C3-O4-C5-C6 158°; C5-C6-S7-H19 6°; C2-C3-O8-C9 150° | 4.42
5: C1-C2-C3-O4 10°; C2-C3-O4-C5 -168°; C3-O4-C5-C6 165°; C5-C6-S7-H19 -175°; C2-C3-O8-C9 106° | 5.55

C=C[C@@H](O/C=C/S)P(C)C:

1: C1-C2-C3-O4 -9°; C2-C3-O4-C5 -76°; C3-O4-C5-C6 176°; C5-C6-S7-H17 115°; C2-C3-P8-C9 -176° | 0.00
2: C1-C2-C3-O4 128°; C2-C3-O4-C5 -70°; C3-O4-C5-C6 180°; C5-C6-S7-H17 116°; C2-C3-P8-C9 -172° | 5.51
3: C1-C2-C3-O4 -8°; C2-C3-O4-C5 -80°; C3-O4-C5-C6 -160°; C5-C6-S7-H17 1°; C2-C3-P8-C9 -177° | 7.85
4: C1-C2-C3-O4 -15°; C2-C3-O4-C5 -79°; C3-O4-C5-C6 7°; C5-C6-S7-H17 5°; C2-C3-P8-C9 -57° | 13.29

C=C[C@@H](O/C=C/S)[S@](C)=O:

1: C1-C2-C3-O4 -2°; C2-C3-O4-C5 -159°; C3-O4-C5-C6 176°; C5-C6-S7-H17 119°; C2-C3-S8-C9 -75° | 0.00
2: C1-C2-C3-O4 -1°; C2-C3-O4-C5 -159°; C3-O4-C5-C6 156°; C5-C6-S7-H17 -3°; C2-C3-S8-C9 -75° | 4.32
3: C1-C2-C3-O4 157°; C2-C3-O4-C5 -159°; C3-O4-C5-C6 154°; C5-C6-S7-H17 -5°; C2-C3-S8-C9 -66° | 7.32
4: C1-C2-C3-O4 -1°; C2-C3-O4-C5 -87°; C3-O4-C5-C6 11°; C5-C6-S7-H17 2°; C2-C3-S8-C9 169° | 9.19

C=C[C@@H](O/C=C/S)[N+](=O)[O-]:

1: C1-C2-C3-O4 136°; C2-C3-O4-C5 -172°; C3-O4-C5-C6 -2°; C5-C6-S7-H17 121°; C2-C3-N8-O9 95° | 0.00
2: C1-C2-C3-O4 -125°; C2-C3-O4-C5 -169°; C3-O4-C5-C6 -3°; C5-C6-S7-H17 121°; C2-C3-N8-O9 90° | 4.78
3: C1-C2-C3-O4 138°; C2-C3-O4-C5 -170°; C3-O4-C5-C6 -154°; C5-C6-S7-H17 -126°; C2-C3-N8-O9 -91° | 6.44
4: C1-C2-C3-O4 4°; C2-C3-O4-C5 -165°; C3-O4-C5-C6 -129°; C5-C6-S7-H17 1°; C2-C3-N8-O9 76° | 9.08
5: C1-C2-C3-O4 137°; C2-C3-O4-C5 -171°; C3-O4-C5-C6 -128°; C5-C6-S7-H17 0°; C2-C3-N8-O9 94° | 10.38

C=C[C@@H](O/C=C\S)[N+](=O)[O-]:

1: C1-C2-C3-O4 4°; C2-C3-O4-C5 -163°; C3-O4-C5-C6 -140°; C5-C6-S7-H17 13°; C2-C3-N8-O9 -104° | 0.00
2: C1-C2-C3-O4 137°; C2-C3-O4-C5 -169°; C3-O4-C5-C6 -139°; C5-C6-S7-H17 12°; C2-C3-N8-O9 92° | 2.01
3: C1-C2-C3-O4 135°; C2-C3-O4-C5 -173°; C3-O4-C5-C6 170°; C5-C6-S7-H17 1°; C2-C3-N8-O9 88° | 3.77
4: C1-C2-C3-O4 136°; C2-C3-O4-C5 -173°; C3-O4-C5-C6 -161°; C5-C6-S7-H17 175°; C2-C3-N8-O9 -88° | 8.17
5: C1-C2-C3-O4 124°; C2-C3-O4-C5 40°; C3-O4-C5-C6 -146°; C5-C6-S7-H17 -2°; C2-C3-N8-O9 86° | 10.38